Reaction energies, computed (gas phase, 298.15 K, machine-learned potential, ±3 kJ/mol)

reaction: heat of reaction (kJ/mol) | ΔG (kJ/mol)
- FC(F)Cc1ccc(C(F)(F)F)cc1 + chlorine, ClCl ⇌ FC(F)Cc1ccc(C(F)(F)F)c(Cl)c1 + hydrogen chloride, Cl: -108 | -105
- FC(F)Cc1ccc(C(F)(F)F)cc1 + chlorine, ClCl ⇌ FC(F)(Cl)Cc1ccc(C(F)(F)F)cc1 + hydrogen chloride, Cl: -125 | -120
- FC(F)Cc1ccc(C(F)(F)F)cc1 + nitric acid, O[N+](=O)[O-] ⇌ O=[N+]([O-])c1cc(C(F)(F)F)ccc1CC(F)F + water, O: -110 | -102
- FC(F)Cc1ccc(C(F)(F)F)cc1 + methane, C ⇌ CC(F)F + Cc1ccc(C(F)(F)F)cc1: 4 | -8
- FC(F)Cc1ccc(C(F)(F)F)cc1 + nitric acid, O[N+](=O)[O-] ⇌ O=[N+]([O-])c1cc(CC(F)F)ccc1C(F)(F)F + water, O: -90 | -83
- FC(F)Cc1ccc(C(F)(F)F)cc1 + chlorine, ClCl ⇌ FC(F)Cc1ccc(C(F)(F)F)cc1Cl + hydrogen chloride, Cl: -121 | -117
- FC(F)Cc1ccc(C(F)(F)F)cc1 + methane, C ⇌ CCc1ccc(C(F)(F)F)cc1 + FCF: 35 | 27
- FC(F)Cc1ccc(C(F)(F)F)cc1 + chlorine, ClCl ⇌ FC(F)C(Cl)c1ccc(C(F)(F)F)cc1 + hydrogen chloride, Cl: -106 | -103
- FC(S)Cc1ccncc1 + chlorine, ClCl ⇌ FC(S)(Cl)Cc1ccncc1 + hydrogen chloride, Cl: -119 | -116
- FC(S)Cc1ccncc1 + chlorine, ClCl ⇌ FC(S)Cc1ccnc(Cl)c1 + hydrogen chloride, Cl: -129 | -126
- FC(S)Cc1ccncc1 + methane, C ⇌ CC(F)S + Cc1ccncc1: 8 | -5
- FC(S)Cc1ccncc1 + chlorine, ClCl ⇌ FC(S)C(Cl)c1ccncc1 + hydrogen chloride, Cl: -111 | -109
- FC(S)Cc1ccncc1 + chlorine, ClCl ⇌ FC(S)Cc1ccncc1Cl + hydrogen chloride, Cl: -120 | -119
- FC(S)Cc1ccncc1 + nitric acid, O[N+](=O)[O-] ⇌ O=[N+]([O-])c1cnccc1CC(F)S + water, O: -110 | -104
- FC(S)Cc1ccncc1 + nitric acid, O[N+](=O)[O-] ⇌ O=[N+]([O-])c1cc(CC(F)S)ccn1 + water, O: -118 | -111
- FC(S)Cc1ccncc1 + methane, C ⇌ CCc1ccncc1 + FCS: 28 | 17